# Reaction thermochemistry (calculated, isolated molecules, 298.15 K, ±0.7 kcal/mol)

reaction: type; ΔH (kcal/mol)
CN(C)c1ncccc1Cc1ccccc1 + ClCl -> CN(C)c1nc(Cl)ccc1Cc1ccccc1 + Cl: chlorination of the aromatic ring; -31.4
CN(C)c1ncccc1Cc1ccccc1 + ClCl -> CN(C)c1ncccc1C(Cl)c1ccccc1 + Cl: chlorination of a saturated carbon; -28.2
CN(C)c1ncccc1Cc1ccccc1 + O[N+](=O)[O-] -> CN(C)c1ncc([N+](=O)[O-])cc1Cc1ccccc1 + O: nitration of the aromatic ring with nitric acid; -30.3
CN(C)c1ncccc1Cc1ccccc1 + C -> Cc1ccccc1 + Cc1cccnc1N(C)C: exchange of groups with methane; 2.7
CCCOC(=O)NCSC + OO -> CCCOC(=O)NCS(C)=O + O: oxidation of the sulfur atom with hydrogen peroxide; -51.3
CCCOC(=O)NCSC + O -> CCCOC(=O)O + CSCN: hydrolysis of the C(=O)-N bond; 7.9
CCCOC(=O)NCSC + ClCl -> CSCNC(=O)OCC(C)Cl + Cl: chlorination of a saturated carbon; -30.1
CCCOC(=O)NCSC + O -> CCCO + CSCNC(=O)O: hydrolysis of the C(=O)-O bond; 4.3
FC(F)(F)c1cc(Br)[nH]n1 + ClCl -> FC(F)(F)c1n[nH]c(Br)c1Cl + Cl: chlorination of the aromatic ring; -23.6
FC(F)(F)c1cc(Br)[nH]n1 + O[N+](=O)[O-] -> O=[N+]([O-])c1c(C(F)(F)F)n[nH]c1Br + O: nitration of the aromatic ring with nitric acid; -19.9
FC(F)(F)c1cc(Br)[nH]n1 + Cl -> FC(F)(F)c1cc(Cl)[nH]n1 + Br: exchange of bromine for chlorine; 1.3
SCCCCCc1ccccc1 + C -> CCCCc1ccccc1 + CCS: exchange of groups with methane; 2.9
SCCCCCc1ccccc1 + ClCl -> SCCCCCc1ccc(Cl)cc1 + Cl: chlorination of the aromatic ring; -29.4
SCCCCCc1ccccc1 + C -> CCCCCS + Cc1ccccc1: exchange of groups with methane; 3.1
SCCCCCc1ccccc1 + O[N+](=O)[O-] -> O=[N+]([O-])c1cccc(CCCCCS)c1 + O: nitration of the aromatic ring with nitric acid; -30.7
CN(CO)C(=O)CC1CC1 + [H][H] -> CCCCC(=O)N(C)CO: opening of the three-membered ring with hydrogen; -37.1
CN(CO)C(=O)CC1CC1 + C -> CC(=O)N(C)CO + CC1CC1: exchange of groups with methane; 1.9
CN(CO)C(=O)CC1CC1 + ClCl -> O=C(CC1CC1)N(CO)CCl + Cl: chlorination of a saturated carbon; -30.6
CN(CO)C(=O)CC1CC1 + C -> CCC1CC1 + CN(C=O)CO: exchange of groups with methane; 6.5
COC(C#N)CN(C)C + C -> CCN(C)C + COCC#N: exchange of groups with methane; 5.6
COC(C#N)CN(C)C + C -> C#N + COC(C)CN(C)C: exchange of groups with methane; 5.8
COC(C#N)CN(C)C + O -> COC(CN(C)C)C(N)=O: addition of water to the C≡N bond; -20.9
COC(C#N)CN(C)C + ClCl -> COC(C#N)C(Cl)N(C)C + Cl: chlorination of a saturated carbon; -33.3